**Geometry (calculated, gas phase, Å, at the energy minimum)**

**COC(=O)C[SiH2]CF, C4H9FO2Si**

17
COC(=O)C[SiH2]CF C4H9FO2Si
C 2.268 0.195 1.393
H -0.233 -0.697 2.105
C 0.294 -1.039 -0.583
H -2.571 1.728 -0.330
H -0.289 -1.926 -0.818
H -3.618 0.729 -1.376
H 1.190 -1.016 -1.205
F 3.328 -0.197 0.561
O -0.044 1.324 -0.808
H -2.277 1.679 -2.076
C -0.496 0.204 -0.834
Si 0.880 -1.062 1.205
H 2.651 0.257 2.412
H 1.946 1.187 1.077
O -1.795 -0.060 -1.046
H 1.379 -2.408 1.541
C -2.614 1.103 -1.218

Rotational constants (GHz): 3.599, 0.826, 0.756

**COC(=O)C[SiH2]CN, C4H11NO2Si**

19
COC(=O)C[SiH2]CN C4H11NO2Si
C -2.839 -0.097 -1.127
H 0.771 0.738 -2.208
H -3.299 -0.715 -1.890
H -2.881 -0.587 -0.158
N 0.415 -0.647 2.082
H 2.218 0.533 1.846
H 1.216 -1.834 -0.771
O -1.477 0.068 -1.538
H -0.197 0.128 1.861
Si 1.741 -0.526 -0.339
H 1.118 1.802 -0.824
C 0.700 0.842 -1.126
H 0.456 -0.713 3.090
H 3.116 -0.348 -0.853
O -1.170 1.313 0.302
C -0.727 0.796 -0.698
H 2.418 -1.208 1.880
H -3.335 0.868 -1.062
C 1.756 -0.412 1.531

Rotational constants (GHz): 2.583, 1.073, 0.907

**COCC[SiH2]C(=O)O, C4H10O3Si**

18
COCC[SiH2]C(=O)O C4H10O3Si
H 2.964 -0.064 0.354
H -2.855 0.857 1.223
C 2.297 -0.229 -0.487
H 0.021 -0.658 -1.508
H -0.496 -2.337 2.584
H 0.610 0.850 -2.239
H 2.047 -1.292 -0.552
O -0.667 -1.384 2.546
H -0.663 1.591 1.853
C 0.204 0.404 -1.325
Si -1.413 0.731 0.928
H -1.916 0.736 -1.487
H 2.801 0.073 -1.410
O 1.139 0.545 -0.267
C -1.080 1.082 -0.880
C -0.982 -1.103 1.261
O -1.000 -1.965 0.412
H -1.010 2.164 -1.008

Rotational constants (GHz): 2.075, 1.325, 1.026

**COCC[SiH2]C(C)=O, C5H12O2Si**

20
COCC[SiH2]C(C)=O C5H12O2Si
O -0.003 -1.200 0.598
H -0.471 3.089 1.146
H 1.261 2.667 1.256
H -0.006 1.561 1.870
H -0.718 -0.821 -2.599
H 1.995 -0.889 1.031
H 1.131 -1.014 -1.110
C -0.975 -0.921 -1.545
H -1.838 -1.586 -1.479
Si -1.447 0.751 -0.833
C 1.141 -1.482 1.373
O 1.136 1.544 -0.994
C 0.169 1.603 -0.250
C 0.205 -1.491 -0.777
C 0.258 2.279 1.092
H 0.304 -2.573 -0.912
H 0.909 -1.224 2.402
H -2.053 1.611 -1.873
H 1.403 -2.542 1.318
H -2.403 0.640 0.285

Rotational constants (GHz): 1.901, 1.474, 1.079